Calculated conformers of NC[C@@]1(O)C[C@@H]2N(C(F)F)CN[C@@]21CCO (gas phase, atoms numbered as in the SMILES, hydrogens last, from a machine-learned potential, ±0.1 kcal/mol)

{"conformer": "1", "shape": "H17-N1-C2-C3 170°; N1-C2-C3-O4 48°; C2-C3-O4-H21 -86°; C6-N7-C8-F9 -179°; N12-C13-C14-C15 -53°; hydrogen bond O4-H···O16 2.03 Å; hydrogen bond O16-H···N1 1.86 Å", "delta_e_kcal_per_mol": 0.00}
{"conformer": "2", "shape": "H17-N1-C2-C3 -156°; N1-C2-C3-O4 49°; C2-C3-O4-H21 -32°; C6-N7-C8-F9 -59°; N12-C13-C14-C15 55°; hydrogen bond O4-H···N1 2.09 Å; hydrogen bond N12-H···O4 2.21 Å; hydrogen bond O16-H···N12 1.98 Å", "delta_e_kcal_per_mol": 1.21}
{"conformer": "3", "shape": "H17-N1-C2-C3 -73°; N1-C2-C3-O4 48°; C2-C3-O4-H21 -85°; C6-N7-C8-F9 180°; N12-C13-C14-C15 -53°; hydrogen bond O4-H···O16 2.05 Å; hydrogen bond O16-H···N1 1.86 Å", "delta_e_kcal_per_mol": 2.15}
{"conformer": "4", "shape": "H17-N1-C2-C3 79°; N1-C2-C3-O4 -172°; C2-C3-O4-H21 -144°; C6-N7-C8-F9 172°; N12-C13-C14-C15 62°; hydrogen bond O4-H···N12 1.99 Å; hydrogen bond N12-H···O16 2.03 Å", "delta_e_kcal_per_mol": 2.61}
{"conformer": "5", "shape": "H17-N1-C2-C3 -99°; N1-C2-C3-O4 -172°; C2-C3-O4-H21 -155°; C6-N7-C8-F9 -70°; N12-C13-C14-C15 56°; hydrogen bond O4-H···N12 2.06 Å; hydrogen bond O16-H···N7 2.06 Å", "delta_e_kcal_per_mol": 3.17}